**Calculated geometry and vibrations (gas phase, Å, at the energy minimum)**

NC1C=CC=CC=C1, C7H9N

Vibrational wavenumbers, cm⁻¹: 157, 232, 298, 327, 344, 396, 434, 489, 603, 690, 718, 756, 819, 876, 889, 935, 965, 978, 996, 1000, 1041, 1058, 1133, 1190, 1198, 1234, 1275, 1344, 1348, 1401, 1436, 1478, 1578, 1654, 1657, 1666, 2946, 3152, 3160, 3164, 3174, 3182, 3185, 3498, 3583
Zero-point energy: 91.0 kcal/mol
Entropy at 298.15 K (vibrations below 60 cm^-1 counted as 60): 340.9 J/(mol K)
Rotational constants (GHz): 3.580, 1.976, 1.396

17
NC1C=CC=CC=C1 C7H9N
N 2.1116 -1.3287 -0.1156
C 0.8858 -0.5442 -0.2261
C -0.2706 -1.2790 0.3787
C -1.5326 -0.8451 0.2013
C -1.8827 0.4164 -0.4109
C -1.1561 1.5636 -0.3251
C 0.0890 1.7152 0.3927
C 1.0100 0.7428 0.5300
H 2.0141 -2.1901 -0.6381
H 2.8801 -0.8225 -0.5366
H 0.6149 -0.2947 -1.2623
H -0.0577 -2.1706 0.9558
H -2.3512 -1.4541 0.5643
H -2.8678 0.4869 -0.8557
H -1.6128 2.4680 -0.7081
H 0.2610 2.6707 0.8725
H 1.8651 0.8654 1.1832

C1=CCN(c2ccncc2)C=C1, C10H10N2

Vibrational wavenumbers, cm⁻¹: 62, 83, 143, 182, 263, 320, 355, 400, 444, 544, 548, 582, 608, 674, 710, 747, 750, 757, 824, 849, 936, 948, 962, 971, 973, 1001, 1003, 1008, 1024, 1073, 1091, 1125, 1158, 1199, 1251, 1262, 1274, 1315, 1365, 1376, 1384, 1432, 1453, 1473, 1515, 1541, 1605, 1627, 1648, 1694, 2931, 3083, 3170, 3174, 3186, 3205, 3209, 3220, 3224, 3236
Zero-point energy: 113.2 kcal/mol
Entropy at 298.15 K (vibrations below 60 cm^-1 counted as 60): 401.3 J/(mol K)
Rotational constants (GHz): 2.827, 0.573, 0.488

22
C1=CCN(c2ccncc2)C=C1 C10H10N2
C 0.5520 0.6560 3.1054
C -0.0545 1.5664 2.3330
C -0.6691 1.1729 1.0191
N 0.0162 0.0123 0.4585
C -0.0494 -0.2294 -0.9042
C 0.7865 -1.1681 -1.5240
C 0.6765 -1.3702 -2.8889
N -0.1763 -0.7205 -3.6892
C -0.9602 0.1759 -3.0895
C -0.9454 0.4572 -1.7299
C 0.4573 -0.9701 1.3334
C 0.6909 -0.7082 2.6326
H 0.9634 0.9347 4.0650
H -0.1523 2.5972 2.6425
H -0.5734 1.9929 0.3091
H -1.7444 0.9679 1.1383
H 1.5371 -1.7073 -0.9665
H 1.3242 -2.0903 -3.3724
H -1.6569 0.7019 -3.7301
H -1.6415 1.1798 -1.3347
H 0.5998 -1.9508 0.9070
H 1.0193 -1.5003 3.2855

C1=CCNC=C1, C5H7N

Vibrational wavenumbers, cm⁻¹: 188, 342, 435, 569, 584, 614, 709, 748, 903, 930, 957, 967, 990, 1000, 1089, 1141, 1186, 1235, 1278, 1352, 1391, 1459, 1506, 1525, 1627, 1685, 2911, 3091, 3182, 3200, 3204, 3234, 3638
Zero-point energy: 69.9 kcal/mol
Entropy at 298.15 K (vibrations below 60 cm^-1 counted as 60): 301.8 J/(mol K)
Rotational constants (GHz): 5.423, 5.335, 2.816

13
C1=CCNC=C1 C5H7N
C 1.2834 -0.2775 0.6358
C 0.9350 0.9619 0.2572
C -0.4778 1.2150 -0.1963
N -0.9480 0.0407 -0.9180
C -0.7189 -1.1845 -0.3244
C 0.3478 -1.3774 0.4788
H 2.2778 -0.4775 1.0105
H 1.6237 1.7916 0.3226
H -1.1170 1.4302 0.6757
H -0.5278 2.0737 -0.8629
H -1.8456 0.1435 -1.3559
H -1.3846 -1.9861 -0.6099
H 0.5521 -2.3535 0.8870

CN1C=CC=CC1, C6H9N

Vibrational wavenumbers, cm⁻¹: 134, 188, 244, 349, 365, 479, 563, 601, 709, 744, 791, 925, 954, 965, 974, 997, 1065, 1092, 1154, 1171, 1196, 1222, 1286, 1348, 1371, 1434, 1455, 1476, 1496, 1508, 1530, 1617, 1685, 2860, 2972, 3069, 3081, 3133, 3184, 3190, 3205, 3233
Zero-point energy: 87.2 kcal/mol
Entropy at 298.15 K (vibrations below 60 cm^-1 counted as 60): 331.4 J/(mol K)
Rotational constants (GHz): 5.282, 2.583, 1.803

16
CN1C=CC=CC1 C6H9N
C -0.3507 1.0704 -1.8033
N 0.0701 0.5092 -0.5412
C -0.5680 0.9459 0.6008
C -0.4256 0.3134 1.7858
C 0.4693 -0.8259 1.8454
C 0.9032 -1.3926 0.7092
C 0.3523 -0.9164 -0.6050
H -1.2440 0.5670 -2.1959
H -0.5684 2.1289 -1.6833
H 0.4500 0.9641 -2.5339
H -1.1168 1.8730 0.5063
H -0.8791 0.7221 2.6739
H 0.8164 -1.1818 2.8053
H 1.5966 -2.2210 0.7148
H -0.5694 -1.4729 -0.8654
H 1.0640 -1.0836 -1.4137